# Isomers, calculated (isolated molecules, 298.15 K)

## C7H11NO3S (±0.2 kcal/mol)

isomer                            enthalpy above the lowest of these (kcal/mol)
O=C(O)[C@@H]1CCS[C@@H](/C=N\O)C1  1.5
O=C(O)[C@@H]1CCS[C@@H](/C=N/O)C1  0.0
O=C(O)[C@@H]1CCS[C@H](/C=N\O)C1   1.3
O=C(O)[C@@H]1CCS[C@H](/C=N/O)C1   0.8

## C7H6Cl2 (±0.4 kcal/mol)

isomer           enthalpy above the lowest of these (kcal/mol)
ClCc1ccc(Cl)cc1  0.0
ClC(Cl)c1ccccc1  3.1
ClCc1cccc(Cl)c1  0.0

## C8H15FO2 (±0.5 kcal/mol)

isomer                     enthalpy above the lowest of these (kcal/mol)
CCCC(=O)O[C@@H](C)CCF      6.6
COC(CF)(CC1CC1)OC          57.0
CC(C)(C)[C@@H](CCF)C(=O)O  0.0
C=C(C)CC(CF)(OC)OC         48.8
CC(C)(C)C[C@@H](CF)C(=O)O  0.6

## C15H18 (±0.2 kcal/mol)

isomer                      enthalpy above the lowest of these (kcal/mol)
C(/C=C\C1CCC1)=C/Cc1ccccc1  2.6
C(/C=C/C1CCC1)=C\Cc1ccccc1  0.0
C(=C/Cc1ccccc1)/C=C/C1CCC1  1.2
C(=C/C1CCC1)/C=C/Cc1ccccc1  1.4

## C8H14O2 (±0.2 kcal/mol)

isomer              enthalpy above the lowest of these (kcal/mol)
C/C=C/C(=O)OCC(C)C  0.0
C/C=C\C(=O)OCC(C)C  1.9

## C5H8O4 (±0.19 kcal/mol)

isomer           enthalpy above the lowest of these (kcal/mol)
O=C(O)CO/C=C\CO  0.0
O=C(O)CO/C=C/CO  0.2

## C3H2N2O3 (±0.4 kcal/mol)

isomer                 enthalpy above the lowest of these (kcal/mol)
O=Cc1nonc1O            47.4
O=[N+]([O-])c1ncco1    70.8
O=[N+]([O-])c1cocn1    65.5
N#CC(=O)C[N+](=O)[O-]  71.2
O=[N+]([O-])c1ccon1    91.5
O=C(O)c1ncon1          7.1
O=[N+]([O-])c1cnco1    67.7
O=C(O)c1conn1          17.4
O=[N+]([O-])c1ccno1    92.2
O=[N+]([O-])c1cnoc1    89.1
O=C(O)c1nnco1          0.0

## C13H16O2 (±0.2 kcal/mol)

isomer                   enthalpy above the lowest of these (kcal/mol)
C=C(CO/C=C/OC)Cc1ccccc1  0.1
C=C(CO/C=C\OC)Cc1ccccc1  0.0